# Conformers (computed, gas phase, atoms numbered as in the SMILES, hydrogens last, ±0.004 eV)

## CO[C@@H]1CO[C@@H](CO)[C@@H](Sc2ccccc2)[C@@H](CNC=O)C1

conformer: shape | relative energy (eV)
1: C1-O2-C3-C4 -83°; O5-C6-C7-O8 -180°; C6-C7-O8-H32 -96°; C6-C9-S10-C11 -98°; C9-S10-C11-C12 116° | 0.000
2: C1-O2-C3-C4 -82°; O5-C6-C7-O8 -177°; C6-C7-O8-H32 -93°; C6-C9-S10-C11 -92°; C9-S10-C11-C12 -56° | 0.007
3: C1-O2-C3-C4 -168°; O5-C6-C7-O8 -178°; C6-C7-O8-H32 76°; C6-C9-S10-C11 -133°; C9-S10-C11-C12 -128° | 0.007
4: C1-O2-C3-C4 -163°; O5-C6-C7-O8 -55°; C6-C7-O8-H32 47°; C6-C9-S10-C11 -63°; C9-S10-C11-C12 125°; hydrogen bond O8-H···O5 2.16 Å | 0.092

## CO[C@@H]1CO[C@@H](CO)[C@@H](Sc2ccccc2)[C@H](CNC=O)C1

1: C1-O2-C3-C4 -86°; O5-C6-C7-O8 179°; C6-C7-O8-H32 176°; C6-C9-S10-C11 -154°; C9-S10-C11-C12 72° | 0.000
2: C1-O2-C3-C4 -84°; O5-C6-C7-O8 -162°; C6-C7-O8-H32 -69°; C6-C9-S10-C11 82°; C9-S10-C11-C12 -90°; hydrogen bond O8-H···O21 2.25 Å | 0.038
3: C1-O2-C3-C4 -151°; O5-C6-C7-O8 -55°; C6-C7-O8-H32 47°; C6-C9-S10-C11 -63°; C9-S10-C11-C12 120°; hydrogen bond O8-H···O5 2.16 Å | 0.079
4: C1-O2-C3-C4 -162°; O5-C6-C7-O8 -66°; C6-C7-O8-H32 -69°; C6-C9-S10-C11 88°; C9-S10-C11-C12 133° | 0.099
5: C1-O2-C3-C4 -82°; O5-C6-C7-O8 -57°; C6-C7-O8-H32 54°; C6-C9-S10-C11 -162°; C9-S10-C11-C12 -110° | 0.119

## CO[C@@H]1CO[C@@H](CO)[C@H](Sc2ccccc2)[C@H](CNC=O)C1

1: C1-O2-C3-C4 -79°; O5-C6-C7-O8 61°; C6-C7-O8-H32 -56°; C6-C9-S10-C11 139°; C9-S10-C11-C12 128° | 0.000
2: C1-O2-C3-C4 -159°; O5-C6-C7-O8 57°; C6-C7-O8-H32 -56°; C6-C9-S10-C11 91°; C9-S10-C11-C12 -128° | 0.097
3: C1-O2-C3-C4 -165°; O5-C6-C7-O8 -56°; C6-C7-O8-H32 49°; C6-C9-S10-C11 70°; C9-S10-C11-C12 -107° | 0.142
4: C1-O2-C3-C4 -167°; O5-C6-C7-O8 71°; C6-C7-O8-H32 121°; C6-C9-S10-C11 144°; C9-S10-C11-C12 123° | 0.245
5: C1-O2-C3-C4 -76°; O5-C6-C7-O8 70°; C6-C7-O8-H32 -169°; C6-C9-S10-C11 -64°; C9-S10-C11-C12 -99° | 0.274

## O=C(Nc1ccsc1C(F)(F)F)Oc1ccc2ncccc2c1

1: O1-C2-N3-C4 2°; C2-N3-C4-C5 1°; S7-C8-C9-F10 141°; O1-C2-O13-C14 0°; C2-O13-C14-C15 61° | 0.000
2: O1-C2-N3-C4 1°; C2-N3-C4-C5 -1°; S7-C8-C9-F10 -4°; O1-C2-O13-C14 1°; C2-O13-C14-C15 66° | 0.003
3: O1-C2-N3-C4 176°; C2-N3-C4-C5 35°; S7-C8-C9-F10 14°; O1-C2-O13-C14 3°; C2-O13-C14-C15 60° | 0.116
4: O1-C2-N3-C4 177°; C2-N3-C4-C5 30°; S7-C8-C9-F10 136°; O1-C2-O13-C14 2°; C2-O13-C14-C15 60° | 0.116
5: O1-C2-N3-C4 -178°; C2-N3-C4-C5 -36°; S7-C8-C9-F10 -133°; O1-C2-O13-C14 -2°; C2-O13-C14-C15 135° | 0.120